# Enthalpies of isomers, computed (isolated molecules, 298.15 K)

## C10H11N5O4S (±0.3 kcal/mol)

isomer: ΔH relative to the lowest isomer listed (kcal/mol)
Cn1cnc(/N=C/c2coc(S(C)(=O)=O)c2C(N)=O)n1: 0.0
Cn1cnc(/N=C\c2coc(S(C)(=O)=O)c2C(N)=O)n1: 5.6

## C8H7FO3 (±0.5 kcal/mol)

O=C(O)OCc1ccc(F)cc1: 0.0
O=C(OCO)c1cccc(F)c1: 5.9
O=C(OCF)c1cccc(O)c1: 6.1
O=C(CF)CC(=O)c1ccco1: 36.6
O=C(Cc1ccc(F)cc1)OO: 62.1
O=C(OO)c1cccc(CF)c1: 62.9

## C12H23NOS (±0.2 kcal/mol)

CC(C)(C)[C@@]1(S)CCC[C@@H](C(N)=O)CC1: 0.0
CC(C)(C)[C@@]1(S)CCC[C@H](C(N)=O)CC1: 0.8

## C7H10BN3O4 (±0.7 kcal/mol)

O=C(O)[C@@H]1C[C@H](B(O)O)Nc2[nH]cnc21: 0.0
NC(=O)OB(O)c1ncc(CCO)cn1: 10.0
CC(C)c1ncc(B(O)O)nc1[N+](=O)[O-]: 81.7

## C5H11NO5S (±0.2 kcal/mol)

NC[C@@H]1CO[C@H](OS(=O)(=O)O)C1: 0.0
NC[C@@H]1CO[C@@H](OS(=O)(=O)O)C1: 0.5

## C8H15NO4S (±0.6 kcal/mol)

CS(=O)(=O)[C@@H]1CC[C@H](O)C[C@H]1C(N)=O: 0.0
CC(=O)NCC(=O)O[C@@H](C)C[S@](C)=O: 11.9

## C12H24OS2Si (±0.7 kcal/mol)

C[Si](C)(C)[C@@H]1CCSC[C@H]1S[C@@H]1CCOC1: 0.0
CS[C@@H]1OCS[C@@H]2CC[C@@H]2C[C@@H]1[Si](C)(C)C: 19.2

## C12H16N2OS2 (±0.7 kcal/mol)

NCC[C@@H]1Cc2cccc(C(N)=O)c2S[C@@H]1S: 0.0
O=C(N[C@@H]1C[C@H]2CCC[C@@H]2CS1)c1ccsn1: 1.9
O=C(N[C@@H]1CNc2ccsc21)[C@H]1CCCCS1: 12.7
c1cc2c(c(NC[C@@H]3CSCS3)n1)COCC2: 20.3
C(=C/[C@@H]1CS[C@H]2CCCO[C@@H]2C1)/c1cnsn1: 29.3
C#C[C@@]12CS[C@@H](C)S[C@@H]1[C@H](C#N)OCCCN2: 85.4